Enthalpies of homolysis, computed (isolated molecules, 298.15 K, ±0.5 kcal/mol)

**O=CCCCF**

{"bond": "C-C", "radicals_formed": "formyl radical, [CH]=O + [CH2]CCF", "enthalpy_of_homolysis_kcal_per_mol": 84.4}
{"bond": "C-C", "radicals_formed": "[CH2]C=O + [CH2]CF", "enthalpy_of_homolysis_kcal_per_mol": 84.3}
{"bond": "C-C", "radicals_formed": "[CH2]CC=O + [CH2]F", "enthalpy_of_homolysis_kcal_per_mol": 92.4}
{"bond": "C-F", "radicals_formed": "[CH2]CCC=O + fluorine atom, [F]", "enthalpy_of_homolysis_kcal_per_mol": 113.7}
{"bond": "C-H", "radicals_formed": "O=[C]CCCF + hydrogen atom, [H]", "enthalpy_of_homolysis_kcal_per_mol": 89.7}
{"bond": "C-H", "radicals_formed": "O=C[CH]CCF + hydrogen atom, [H]", "enthalpy_of_homolysis_kcal_per_mol": 91.5}
{"bond": "C-H", "radicals_formed": "O=CC[CH]CF + hydrogen atom, [H]", "enthalpy_of_homolysis_kcal_per_mol": 100.6}
{"bond": "C-H", "radicals_formed": "O=CCC[CH]F + hydrogen atom, [H]", "enthalpy_of_homolysis_kcal_per_mol": 100.0}

**ONc1nnco1**

{"bond": "N-O", "radicals_formed": "hydroxyl radical, [OH] + [NH]c1nnco1", "enthalpy_of_homolysis_kcal_per_mol": 48.1}
{"bond": "C-N", "radicals_formed": "[NH]O + [c]1nnco1", "enthalpy_of_homolysis_kcal_per_mol": 93.8}
{"bond": "O-H", "radicals_formed": "[O]Nc1nnco1 + hydrogen atom, [H]", "enthalpy_of_homolysis_kcal_per_mol": 77.8}
{"bond": "N-H", "radicals_formed": "O[N]c1nnco1 + hydrogen atom, [H]", "enthalpy_of_homolysis_kcal_per_mol": 79.0}
{"bond": "C-H", "radicals_formed": "ONc1nn[c]o1 + hydrogen atom, [H]", "enthalpy_of_homolysis_kcal_per_mol": 120.8}

**CCCC=C=CC(C)=O**

{"bond": "C-C", "radicals_formed": "methyl radical, [CH3] + [CH2]CC=C=CC(C)=O", "enthalpy_of_homolysis_kcal_per_mol": 89.8}
{"bond": "C-C", "radicals_formed": "ethyl radical, [CH2]C + [CH2]C=C=CC(C)=O", "enthalpy_of_homolysis_kcal_per_mol": 76.5}
{"bond": "C-C", "radicals_formed": "[CH2]CC + [CH]=C=CC(C)=O", "enthalpy_of_homolysis_kcal_per_mol": 78.0}
{"bond": "C-C", "radicals_formed": "[CH]=C=CCCC + acetyl radical, C[C]=O", "enthalpy_of_homolysis_kcal_per_mol": 76.1}
{"bond": "C-C", "radicals_formed": "CCCC=C=C[C]=O + methyl radical, [CH3]", "enthalpy_of_homolysis_kcal_per_mol": 86.0}
{"bond": "C-H", "radicals_formed": "[CH2]CCC=C=CC(C)=O + hydrogen atom, [H]", "enthalpy_of_homolysis_kcal_per_mol": 101.6}
{"bond": "C-H", "radicals_formed": "C[CH]CC=C=CC(C)=O + hydrogen atom, [H]", "enthalpy_of_homolysis_kcal_per_mol": 98.8}
{"bond": "C-H", "radicals_formed": "CC[CH]C=C=CC(C)=O + hydrogen atom, [H]", "enthalpy_of_homolysis_kcal_per_mol": 86.5}
{"bond": "C-H", "radicals_formed": "CCC[C]=C=CC(C)=O + hydrogen atom, [H]", "enthalpy_of_homolysis_kcal_per_mol": 85.0}
{"bond": "C-H", "radicals_formed": "CCCC=C=[C]C(C)=O + hydrogen atom, [H]", "enthalpy_of_homolysis_kcal_per_mol": 91.7}
{"bond": "C-H", "radicals_formed": "[CH2]C(=O)C=C=CCCC + hydrogen atom, [H]", "enthalpy_of_homolysis_kcal_per_mol": 96.6}

**C=CC1=CCCS1(=O)=O**

{"bond": "C-C", "radicals_formed": "vinyl radical, [CH]=C + O=S1(=O)[C]=CCC1", "enthalpy_of_homolysis_kcal_per_mol": 122.1}
{"bond": "C-H", "radicals_formed": "[CH]=CC1=CCCS1(=O)=O + hydrogen atom, [H]", "enthalpy_of_homolysis_kcal_per_mol": 112.4}
{"bond": "C-H", "radicals_formed": "C=[C]C1=CCCS1(=O)=O + hydrogen atom, [H]", "enthalpy_of_homolysis_kcal_per_mol": 102.6}
{"bond": "C-H", "radicals_formed": "C=CC1=[C]CCS1(=O)=O + hydrogen atom, [H]", "enthalpy_of_homolysis_kcal_per_mol": 112.0}
{"bond": "C-H", "radicals_formed": "C=CC1=C[CH]CS1(=O)=O + hydrogen atom, [H]", "enthalpy_of_homolysis_kcal_per_mol": 80.7}
{"bond": "C-H", "radicals_formed": "C=CC1=CC[CH]S1(=O)=O + hydrogen atom, [H]", "enthalpy_of_homolysis_kcal_per_mol": 99.3}

**CCc1nc(CO)ns1**

{"bond": "C-C", "radicals_formed": "methyl radical, [CH3] + [CH2]c1nc(CO)ns1", "enthalpy_of_homolysis_kcal_per_mol": 79.4}
{"bond": "C-C", "radicals_formed": "ethyl radical, [CH2]C + OCc1n[c]sn1", "enthalpy_of_homolysis_kcal_per_mol": 105.8}
{"bond": "C-C", "radicals_formed": "CCc1n[c]ns1 + [CH2]O", "enthalpy_of_homolysis_kcal_per_mol": 103.2}
{"bond": "C-O", "radicals_formed": "[CH2]c1nsc(CC)n1 + hydroxyl radical, [OH]", "enthalpy_of_homolysis_kcal_per_mol": 84.4}
{"bond": "C-H", "radicals_formed": "[CH2]Cc1nc(CO)ns1 + hydrogen atom, [H]", "enthalpy_of_homolysis_kcal_per_mol": 102.4}
{"bond": "C-H", "radicals_formed": "C[CH]c1nc(CO)ns1 + hydrogen atom, [H]", "enthalpy_of_homolysis_kcal_per_mol": 87.4}
{"bond": "C-H", "radicals_formed": "CCc1nc([CH]O)ns1 + hydrogen atom, [H]", "enthalpy_of_homolysis_kcal_per_mol": 81.8}
{"bond": "O-H", "radicals_formed": "CCc1nc(C[O])ns1 + hydrogen atom, [H]", "enthalpy_of_homolysis_kcal_per_mol": 108.1}

**CC(C#N)c1ccco1**

{"bond": "C-C", "radicals_formed": "methyl radical, [CH3] + N#C[CH]c1ccco1", "enthalpy_of_homolysis_kcal_per_mol": 67.9}
{"bond": "C-C", "radicals_formed": "C[CH]c1ccco1 + [C]#N", "enthalpy_of_homolysis_kcal_per_mol": 102.1}
{"bond": "C-C", "radicals_formed": "C[CH]C#N + [c]1ccco1", "enthalpy_of_homolysis_kcal_per_mol": 100.8}
{"bond": "C-H", "radicals_formed": "[CH2]C(C#N)c1ccco1 + hydrogen atom, [H]", "enthalpy_of_homolysis_kcal_per_mol": 103.1}
{"bond": "C-H", "radicals_formed": "C[C](C#N)c1ccco1 + hydrogen atom, [H]", "enthalpy_of_homolysis_kcal_per_mol": 76.8}
{"bond": "C-H", "radicals_formed": "CC(C#N)c1[c]cco1 + hydrogen atom, [H]", "enthalpy_of_homolysis_kcal_per_mol": 120.2}
{"bond": "C-H", "radicals_formed": "CC(C#N)c1c[c]co1 + hydrogen atom, [H]", "enthalpy_of_homolysis_kcal_per_mol": 119.3}
{"bond": "C-H", "radicals_formed": "CC(C#N)c1cc[c]o1 + hydrogen atom, [H]", "enthalpy_of_homolysis_kcal_per_mol": 120.3}

**N#CCCC(N)=NO**

{"bond": "C-C", "radicals_formed": "[C]#N + [CH2]CC(N)=NO", "enthalpy_of_homolysis_kcal_per_mol": 121.0}
{"bond": "C-C", "radicals_formed": "[CH2]C#N + [CH2]C(N)=NO", "enthalpy_of_homolysis_kcal_per_mol": 73.8}
{"bond": "C-C", "radicals_formed": "[CH2]CC#N + N[C]=NO", "enthalpy_of_homolysis_kcal_per_mol": 103.6}
{"bond": "C-N", "radicals_formed": "N#CCC[C]=NO + amino radical, [NH2]", "enthalpy_of_homolysis_kcal_per_mol": 104.6}
{"bond": "N-O", "radicals_formed": "[N]=C(N)CCC#N + hydroxyl radical, [OH]", "enthalpy_of_homolysis_kcal_per_mol": 67.2}
{"bond": "C-H", "radicals_formed": "N#C[CH]CC(N)=NO + hydrogen atom, [H]", "enthalpy_of_homolysis_kcal_per_mol": 93.8}
{"bond": "C-H", "radicals_formed": "N#CC[CH]C(N)=NO + hydrogen atom, [H]", "enthalpy_of_homolysis_kcal_per_mol": 91.5}
{"bond": "N-H", "radicals_formed": "N#CCCC([NH])=NO + hydrogen atom, [H]", "enthalpy_of_homolysis_kcal_per_mol": 93.9}
{"bond": "O-H", "radicals_formed": "N#CCCC(N)=N[O] + hydrogen atom, [H]", "enthalpy_of_homolysis_kcal_per_mol": 89.3}

**OC1C=COC1**

{"bond": "C-O", "radicals_formed": "hydroxyl radical, [OH] + [CH]1C=COC1", "enthalpy_of_homolysis_kcal_per_mol": 79.9}
{"bond": "O-H", "radicals_formed": "[O]C1C=COC1 + hydrogen atom, [H]", "enthalpy_of_homolysis_kcal_per_mol": 106.6}
{"bond": "C-H", "radicals_formed": "O[C]1C=COC1 + hydrogen atom, [H]", "enthalpy_of_homolysis_kcal_per_mol": 85.0}
{"bond": "C-H", "radicals_formed": "OC1[C]=COC1 + hydrogen atom, [H]", "enthalpy_of_homolysis_kcal_per_mol": 119.2}
{"bond": "C-H", "radicals_formed": "OC1C=[C]OC1 + hydrogen atom, [H]", "enthalpy_of_homolysis_kcal_per_mol": 115.6}
{"bond": "C-H", "radicals_formed": "OC1[CH]OC=C1 + hydrogen atom, [H]", "enthalpy_of_homolysis_kcal_per_mol": 95.0}